# Calculated electron affinities of radicals (gas phase, 298.15 K, machine-learned potential, ±1.9 kJ/mol)

radical	anion	electron affinity (kJ/mol)
[NH]N1CCOC(Br)C1	[NH-]N1CCOC(Br)C1	52.1
O=C[CH]C[SiH3]	O=C[CH-]C[SiH3]	176.8
C#CCCC(OC([CH2])=O)c1ccncc1	C#CCCC(OC([CH2-])=O)c1ccncc1	217.2
CC(=O)[CH]C(=O)O	CC(=O)[CH-]C(=O)O	311.4
[C]#CCCC(OC(C)=O)c1ccncc1	[C-]#CCCC(OC(C)=O)c1ccncc1	312.5
CC(=O)CC([O])=O	CC(=O)CC(=O)[O-]	370.7